Distorted molecules: calculated positions (Å), relaxed positions (Å), forces (eV/Å, ±0.009) and work on the way back, half of force times distance (eV); atoms in the order of the SMILES, hydrogens last

COCC/C(O)=C/Oc1ccccc1:

28
positions, relaxed positions, forces, work
C -2.22 -2.87 -0.62 -2.22 -2.86 -0.66 0.32 -0.08 0.13 0.00
O -2.04 -1.49 -0.77 -2.08 -1.46 -0.74 -1.71 1.88 1.75 0.09
C -3.05 -0.76 0.11 -3.10 -0.79 -0.03 -1.23 0.58 -5.82 0.43
C -2.80 0.80 -0.15 -2.85 0.70 -0.13 -1.37 -2.47 5.40 0.21
C -1.57 1.18 0.55 -1.57 1.09 0.53 0.36 0.40 -6.84 0.05
O -1.56 0.87 1.76 -1.57 0.87 1.88 -1.92 -1.32 5.18 0.32
C -0.52 1.53 -0.19 -0.51 1.57 -0.11 0.01 0.28 7.14 0.29
O 0.59 1.97 0.53 0.62 1.91 0.63 -1.87 1.55 0.65 -0.04
C 1.73 1.41 0.29 1.77 1.24 0.30 2.61 -4.68 -1.05 0.44
C 2.91 1.93 0.80 2.96 1.82 0.74 2.20 -6.75 -4.71 0.57
C 4.21 1.34 0.48 4.17 1.19 0.46 -6.65 -3.34 -1.55 0.40
C 4.09 0.06 -0.22 4.19 -0.01 -0.25 4.50 2.09 0.91 0.14
C 2.98 -0.55 -0.69 3.00 -0.57 -0.68 -2.37 2.01 1.62 -0.04
C 1.76 0.06 -0.34 1.78 0.05 -0.41 0.63 2.38 0.06 -0.01
H -1.41 -3.29 -1.18 -1.41 -3.30 -1.22 0.40 -0.60 -0.34 0.01
H -2.07 -3.13 0.44 -2.17 -3.20 0.38 -0.49 -0.33 -0.25 0.04
H -3.17 -3.24 -1.06 -3.18 -3.18 -1.09 0.15 0.15 0.50 0.00
H -4.10 -0.92 -0.49 -4.08 -1.04 -0.47 2.10 -0.12 1.86 0.05
H -3.06 -1.20 1.09 -3.10 -1.11 1.01 0.11 0.30 0.59 -0.01
H -3.64 1.32 0.36 -3.68 1.23 0.35 0.19 -0.31 -0.05 0.01
H -2.88 1.07 -1.11 -2.81 1.00 -1.18 0.21 0.47 -3.65 0.12
H -0.78 1.16 2.16 -0.70 1.14 2.20 2.15 0.64 1.14 0.10
H -0.52 1.61 -1.13 -0.47 1.73 -1.17 0.08 0.77 -6.66 0.18
H 3.00 2.74 1.26 2.92 2.75 1.29 -0.13 7.12 4.04 0.10
H 5.04 1.77 0.87 5.09 1.64 0.80 2.33 0.72 0.65 -0.01
H 5.06 -0.41 -0.43 5.13 -0.49 -0.47 -0.31 0.02 -0.05 -0.01
H 2.97 -1.45 -1.23 3.01 -1.50 -1.23 0.21 -1.07 -0.52 0.03
H 0.82 -0.34 -0.65 0.85 -0.40 -0.73 -0.52 -0.29 -0.12 0.01

Sum of the work: 3.47 eV. Energy above the relaxed shape: 3.40 eV

C=C(CO/C=C\Br)B(O)O:

18
positions, relaxed positions, forces, work
C -2.02 1.26 0.12 -1.95 1.26 -0.01 2.27 1.23 -4.92 0.40
C -0.71 1.05 0.33 -0.66 0.98 0.24 -0.82 0.30 0.26 -0.04
C 0.20 1.24 -0.81 0.35 1.11 -0.86 2.52 -3.21 -2.71 0.47
O 1.22 0.05 -0.91 1.20 -0.06 -0.94 -2.05 -3.35 -0.51 0.21
C 0.55 -1.20 -1.42 0.57 -1.16 -1.42 -0.47 4.12 -0.04 0.08
C 1.07 -2.43 -1.30 1.07 -2.38 -1.27 1.42 3.81 1.68 0.12
Br 2.60 -2.81 -0.27 2.67 -2.70 -0.34 -0.16 0.20 -0.21 0.01
B -0.23 0.58 1.78 -0.20 0.51 1.67 4.48 -2.06 -3.45 0.33
O -1.05 0.80 2.74 -1.06 0.68 2.71 -2.55 2.07 -0.54 -0.10
O 1.03 -0.18 1.93 1.01 -0.05 1.91 -4.58 2.57 3.58 0.18
H -2.78 1.33 0.76 -2.69 1.21 0.78 -2.37 -0.28 2.84 -0.06
H -2.31 1.61 -0.94 -2.29 1.57 -0.99 0.38 -0.73 1.62 -0.02
H 1.07 1.83 -0.71 1.05 1.92 -0.66 0.16 2.18 0.73 0.11
H -0.03 1.26 -1.94 -0.12 1.28 -1.83 -1.02 0.56 2.11 0.17
H -0.43 -0.82 -1.96 -0.36 -1.01 -1.94 2.05 -1.70 1.02 0.24
H 0.61 -3.23 -1.65 0.59 -3.25 -1.68 -1.83 -3.19 -1.56 0.07
H -0.79 0.36 3.47 -0.69 0.33 3.53 1.00 -1.86 3.73 0.19
H 1.34 -0.34 1.10 1.51 -0.23 1.10 1.57 -0.65 -3.64 0.10

Sum of the work: 2.45 eV. Energy above the relaxed shape: 2.55 eV